Conformers, calculated (gas phase, atoms numbered as in the SMILES, hydrogens last, ±0.1 kcal/mol):

**FCNC(=S)N[C@@H]1CO1**

conformer: shape, energy above the lowest (kcal/mol)
1: F1-C2-N3-C4 -94°; C2-N3-C4-S5 -8°; N3-C4-N6-C7 -26°; C4-N6-C7-C8 148°; hydrogen bond N3-H···O9 2.20 Å, 0.00
2: F1-C2-N3-C4 75°; C2-N3-C4-S5 169°; N3-C4-N6-C7 -177°; C4-N6-C7-C8 -98°, 0.42
3: F1-C2-N3-C4 -77°; C2-N3-C4-S5 -162°; N3-C4-N6-C7 -172°; C4-N6-C7-C8 -161°, 0.46
4: F1-C2-N3-C4 84°; C2-N3-C4-S5 15°; N3-C4-N6-C7 -175°; C4-N6-C7-C8 -101°, 1.40

**COCOc1cccc(-c2ccccc2)c1**

1: C1-O2-C3-O4 64°; O2-C3-O4-C5 75°; C3-O4-C5-C6 167°; C8-C9-C10-C11 141°, 0.00
2: C1-O2-C3-O4 65°; O2-C3-O4-C5 74°; C3-O4-C5-C6 -12°; C8-C9-C10-C11 -142°, 0.14
3: C1-O2-C3-O4 62°; O2-C3-O4-C5 71°; C3-O4-C5-C6 172°; C8-C9-C10-C11 39°, 0.16
4: C1-O2-C3-O4 63°; O2-C3-O4-C5 73°; C3-O4-C5-C6 -10°; C8-C9-C10-C11 142°, 0.17
5: C1-O2-C3-O4 -69°; O2-C3-O4-C5 173°; C3-O4-C5-C6 5°; C8-C9-C10-C11 141°, 2.46

**NC(=O)c1ccc(C2CCC2)s1**

1: H13-N1-C2-O3 -10°; N1-C2-C4-C5 8°; C6-C7-C8-C9 126°, 0.00
2: H13-N1-C2-O3 163°; N1-C2-C4-C5 170°; C6-C7-C8-C9 -114°, 0.41
3: H13-N1-C2-O3 11°; N1-C2-C4-C5 -6°; C6-C7-C8-C9 116°, 0.44
4: H13-N1-C2-O3 160°; N1-C2-C4-C5 -8°; C6-C7-C8-C9 53°, 0.54
5: H13-N1-C2-O3 9°; N1-C2-C4-C5 174°; C6-C7-C8-C9 -6°, 1.42

**CC(=O)c1nc(C(=O)O)cc(C(C)(C)C)n1**

1: C1-C2-C4-N5 180°; N5-C6-C7-O8 -180°; C6-C7-O9-H20 0°; C10-C11-C12-C13 0°; hydrogen bond O9-H···N5 2.00 Å, 0.00
2: C1-C2-C4-N5 -180°; N5-C6-C7-O8 180°; C6-C7-O9-H20 0°; C10-C11-C12-C13 -180°; hydrogen bond O9-H···N5 2.00 Å, 0.78
3: C1-C2-C4-N5 0°; N5-C6-C7-O8 180°; C6-C7-O9-H20 0°; C10-C11-C12-C13 0°; hydrogen bond O9-H···N5 2.00 Å, 1.23
4: C1-C2-C4-N5 -1°; N5-C6-C7-O8 -180°; C6-C7-O9-H20 0°; C10-C11-C12-C13 60°; hydrogen bond O9-H···N5 2.00 Å, 2.07

**COc1ccc([C@@H]2C(=O)OC[C@@H]2CF)cc1**

1: C1-O2-C3-C4 -180°; C5-C6-C7-C8 -160°; C11-C12-C13-F14 62°, 0.00
2: C1-O2-C3-C4 179°; C5-C6-C7-C8 -156°; C11-C12-C13-F14 176°, 0.71
3: C1-O2-C3-C4 1°; C5-C6-C7-C8 -153°; C11-C12-C13-F14 175°, 0.76
4: C1-O2-C3-C4 -1°; C5-C6-C7-C8 29°; C11-C12-C13-F14 -53°, 0.89

**COc1ccc([C@@H]2C(=O)OC[C@H]2CF)cc1**

1: C1-O2-C3-C4 2°; C5-C6-C7-C8 -138°; C11-C12-C13-F14 60°, 0.00
2: C1-O2-C3-C4 179°; C5-C6-C7-C8 -137°; C11-C12-C13-F14 -62°, 0.62
3: C1-O2-C3-C4 0°; C5-C6-C7-C8 12°; C11-C12-C13-F14 175°, 1.16
4: C1-O2-C3-C4 1°; C5-C6-C7-C8 -163°; C11-C12-C13-F14 175°, 1.38
5: C1-O2-C3-C4 -180°; C5-C6-C7-C8 110°; C11-C12-C13-F14 -61°, 1.42